Isomers (calculated, isolated molecules, 298.15 K)

C18H31NO2S (±1.3 kJ/mol)

isomer: enthalpy above the lowest of these (kJ/mol)
CO[C@H]1C[C@H](CC[C@]23COCS[C@@H]2CCN3)C[C@H]2CCC[C@@H]21: 24
CO[C@H]1C[C@H](CC[C@]23COCS[C@H]2CCN3)C[C@@H]2CCC[C@@H]21: 0
CO[C@H]1C[C@H](CC[C@]23COCS[C@@H]2CCN3)C[C@@H]2CCC[C@@H]21: 11
CO[C@H]1C[C@H](CC[C@@]23COCS[C@H]2CCN3)C[C@H]2CCC[C@H]21: 16

C8H11NO2 (±0.9 kJ/mol)

C#CCC/C(CC(C)=O)=N/O: 1
C#CCC/C(CC(C)=O)=N\O: 0

C7H5F3N2O4 (±3 kJ/mol)

CC(=O)Nc1cc(C(F)(F)F)c([N+](=O)[O-])o1: 396
O=C(O)/C(=C(\O)OC(F)(F)F)c1ncc[nH]1: 0

C9H10N4O2S (±3 kJ/mol)

CC(C)N(C(=O)c1cnsn1)c1ccon1: 0
CS(=O)(=O)CCc1ccnc2nnncc12: 59

C12H15Cl (±1 kJ/mol)

Cl[C@H]1CC[C@@H](Cc2ccccc2)C1: 0
Cl[C@H]1CC[C@H](Cc2ccccc2)C1: 0

C12H14O2 (±3 kJ/mol)

CC(C)c1ccc2cc(CO)oc2c1: 8
CC(C)(C)c1ccc(-c2ccco2)o1: 67
CC(C)c1cc2ccc(CO)cc2o1: 0